**Calculated conformers (gas phase, atoms numbered as in the SMILES, hydrogens last, ±0.1 kcal/mol)**

**COC[C@@H](OC(C)=O)c1ccc([N+](=O)[O-])cc1**

conformer	shape	energy above the lowest (kcal/mol)
1	C1-O2-C3-C4 -177°; O2-C3-C4-O5 68°; C3-C4-O5-C6 -159°; C4-O5-C6-C7 180°; C3-C4-C9-C10 103°	0.00
2	C1-O2-C3-C4 -177°; O2-C3-C4-O5 68°; C3-C4-O5-C6 -158°; C4-O5-C6-C7 -180°; C3-C4-C9-C10 114°	0.08
3	C1-O2-C3-C4 178°; O2-C3-C4-O5 177°; C3-C4-O5-C6 -87°; C4-O5-C6-C7 -180°; C3-C4-C9-C10 91°	0.32
4	C1-O2-C3-C4 -98°; O2-C3-C4-O5 67°; C3-C4-O5-C6 -161°; C4-O5-C6-C7 -180°; C3-C4-C9-C10 102°	1.00
5	C1-O2-C3-C4 -86°; O2-C3-C4-O5 173°; C3-C4-O5-C6 -85°; C4-O5-C6-C7 -179°; C3-C4-C9-C10 -91°	1.15

**COCC[C@@H](CC#N)OC(C)=O**

conformer	shape	energy above the lowest (kcal/mol)
1	C1-O2-C3-C4 177°; O2-C3-C4-C5 52°; C3-C4-C5-C6 54°; C4-C5-C6-C7 53°; C4-C5-O9-C10 160°	0.00
2	C1-O2-C3-C4 -174°; O2-C3-C4-C5 77°; C3-C4-C5-C6 -53°; C4-C5-C6-C7 80°; C4-C5-O9-C10 162°	0.33
3	C1-O2-C3-C4 180°; O2-C3-C4-C5 -65°; C3-C4-C5-C6 82°; C4-C5-C6-C7 -177°; C4-C5-O9-C10 82°	0.50
4	C1-O2-C3-C4 165°; O2-C3-C4-C5 -67°; C3-C4-C5-C6 170°; C4-C5-C6-C7 177°; C4-C5-O9-C10 107°	1.15
5	C1-O2-C3-C4 71°; O2-C3-C4-C5 47°; C3-C4-C5-C6 53°; C4-C5-C6-C7 53°; C4-C5-O9-C10 159°	1.18

**COCC[C@@H](CCl)OC(C)=O**

conformer	shape	energy above the lowest (kcal/mol)
1	C1-O2-C3-C4 178°; O2-C3-C4-C5 -62°; C3-C4-C5-C6 172°; C4-C5-C6-Cl7 58°; C4-C5-O8-C9 159°	0.00
2	C1-O2-C3-C4 180°; O2-C3-C4-C5 -59°; C3-C4-C5-C6 -180°; C4-C5-C6-Cl7 -66°; C4-C5-O8-C9 156°	0.71
3	C1-O2-C3-C4 180°; O2-C3-C4-C5 72°; C3-C4-C5-C6 -61°; C4-C5-C6-Cl7 -169°; C4-C5-O8-C9 85°	0.82
4	C1-O2-C3-C4 178°; O2-C3-C4-C5 52°; C3-C4-C5-C6 52°; C4-C5-C6-Cl7 54°; C4-C5-O8-C9 82°	1.01
5	C1-O2-C3-C4 180°; O2-C3-C4-C5 -178°; C3-C4-C5-C6 177°; C4-C5-C6-Cl7 -176°; C4-C5-O8-C9 104°	1.37

**COCC[C@@H](COC)OC(C)=O**

conformer	shape	energy above the lowest (kcal/mol)
1	C1-O2-C3-C4 178°; O2-C3-C4-C5 -62°; C3-C4-C5-C6 174°; C4-C5-C6-O7 53°; C5-C6-O7-C8 178°	0.00
2	C1-O2-C3-C4 179°; O2-C3-C4-C5 -60°; C3-C4-C5-C6 -179°; C4-C5-C6-O7 -61°; C5-C6-O7-C8 -176°	0.60
3	C1-O2-C3-C4 -172°; O2-C3-C4-C5 76°; C3-C4-C5-C6 173°; C4-C5-C6-O7 52°; C5-C6-O7-C8 176°	0.73
4	C1-O2-C3-C4 -178°; O2-C3-C4-C5 -176°; C3-C4-C5-C6 175°; C4-C5-C6-O7 54°; C5-C6-O7-C8 178°	1.26
5	C1-O2-C3-C4 73°; O2-C3-C4-C5 69°; C3-C4-C5-C6 -61°; C4-C5-C6-O7 -57°; C5-C6-O7-C8 174°	1.49

**COCC[C@@H](N)OC(C)=O**

conformer	shape	energy above the lowest (kcal/mol)
1	C1-O2-C3-C4 178°; O2-C3-C4-C5 -59°; C3-C4-C5-N6 179°; C4-C5-N6-H19 -178°; C4-C5-O7-C8 167°	0.00
2	C1-O2-C3-C4 178°; O2-C3-C4-C5 -59°; C3-C4-C5-N6 178°; C4-C5-N6-H19 -177°; C4-C5-O7-C8 166°	0.04
3	C1-O2-C3-C4 -177°; O2-C3-C4-C5 64°; C3-C4-C5-N6 67°; C4-C5-N6-H19 -176°; C4-C5-O7-C8 167°	0.04
4	C1-O2-C3-C4 179°; O2-C3-C4-C5 -59°; C3-C4-C5-N6 -179°; C4-C5-N6-H19 -174°; C4-C5-O7-C8 -68°	1.83
5	C1-O2-C3-C4 179°; O2-C3-C4-C5 177°; C3-C4-C5-N6 65°; C4-C5-N6-H19 -179°; C4-C5-O7-C8 84°	2.24

**COCC[C@@H](OC(C)=O)C(C)(C)C**

conformer	shape	energy above the lowest (kcal/mol)
1	C1-O2-C3-C4 -169°; O2-C3-C4-C5 68°; C3-C4-C5-O6 72°; C4-C5-O6-C7 -118°; C5-O6-C7-C8 -179°	0.00
2	C1-O2-C3-C4 180°; O2-C3-C4-C5 177°; C3-C4-C5-O6 66°; C4-C5-O6-C7 -106°; C5-O6-C7-C8 -179°	0.48
3	C1-O2-C3-C4 -77°; O2-C3-C4-C5 -180°; C3-C4-C5-O6 63°; C4-C5-O6-C7 -113°; C5-O6-C7-C8 -179°	1.92
4	C1-O2-C3-C4 -71°; O2-C3-C4-C5 -46°; C3-C4-C5-O6 161°; C4-C5-O6-C7 -84°; C5-O6-C7-C8 180°	2.88
5	C1-O2-C3-C4 -178°; O2-C3-C4-C5 92°; C3-C4-C5-O6 174°; C4-C5-O6-C7 -85°; C5-O6-C7-C8 -180°	2.88